## Effects of one substituent, calculated (isolated molecules, 298.15 K, machine-learned potential, ±0.5 kcal/mol)

### Addition of methanol to the carbonyl group with CO

substituent	molecule	product	reaction enthalpy (kcal/mol)
nitro	C#CC(O)C(=O)C[N+](=O)[O-]	C#CC(O)C(O)(C[N+](=O)[O-])OC	-15.9
propynyl	C#CC(O)C(=O)CC#CC	C#CC(O)C(O)(CC#CC)OC	-12.1
H	C#CC(O)C(C)=O	C#CC(O)C(C)(O)OC	-11.1
isopropenyl	C#CC(O)C(=O)CC(=C)C	C#CC(O)C(O)(CC(=C)C)OC	-11.0
4-fluorophenyl	C#CC(O)C(=O)Cc1ccc(F)cc1	C#CC(O)C(O)(Cc1ccc(F)cc1)OC	-10.2
benzyl	C#CC(O)C(=O)CCc1ccccc1	C#CC(O)C(O)(CCc1ccccc1)OC	-8.8

### Bond dissociation enthalpy

substituent	molecule	product	bond dissociation enthalpy (kcal/mol)
acetyl	COC(O)(CO)C(C)=O	C[O] + CC(=O)[C](O)CO	75.7
cyano	COC(O)(C#N)CO	C[O] + N#C[C](O)CO	81.8
dimethylphosphino	COC(O)(CO)P(C)C	C[O] + CP(C)[C](O)CO	83.5
trifluoromethyl	COC(O)(CO)C(F)(F)F	C[O] + OC[C](O)C(F)(F)F	89.2
methyl	COC(C)(O)CO	C[O] + C[C](O)CO	90.5
H	COC(O)CO	C[O] + O[CH]CO	90.8

substituent	molecule	product	bond dissociation enthalpy (kcal/mol)
vinyl	C=CCC(C)C=C	C=CC[C](C)C=C + [H]	83.3
formyl	C=CCC(C)C=O	C=CC[C](C)C=O + [H]	86.3
ethynyl	C#CC(C)CC=C	C#C[C](C)CC=C + [H]	87.0
phenyl	C=CCC(C)c1ccccc1	C=CC[C](C)c1ccccc1 + [H]	87.1
acetyl	C=CCC(C)C(C)=O	C=CC[C](C)C(C)=O + [H]	88.4
azidocarbonyl	C=CCC(C)C(=O)N=[N+]=[N-]	C=CC[C](C)C(=O)N=[N+]=[N-] + [H]	89.1
azido	C=CCC(C)N=[N+]=[N-]	C=CC[C](C)N=[N+]=[N-] + [H]	90.0
cyano	C=CCC(C)C#N	C=CC[C](C)C#N + [H]	90.3
carboxy	C=CCC(C)C(=O)O	C=CC[C](C)C(=O)O + [H]	90.4
amino	C=CCC(C)N	C=CC[C](C)N + [H]	90.6
methoxycarbonyl	C=CCC(C)C(=O)OC	C=CC[C](C)C(=O)OC + [H]	90.8
dimethylamino	C=CCC(C)N(C)C	C=CC[C](C)N(C)C + [H]	91.5
carbamoyl	C=CCC(C)C(N)=O	C=CC[C](C)C(N)=O + [H]	91.7
methylthio	C=CCC(C)SC	C=CC[C](C)SC + [H]	92.0
mercapto	C=CCC(C)S	C=CC[C](C)S + [H]	92.7
hydroxy	C=CCC(C)O	C=CC[C](C)O + [H]	93.9
nitro	C=CCC(C)[N+](=O)[O-]	C=CC[C](C)[N+](=O)[O-] + [H]	93.9
acetamido	C=CCC(C)NC(C)=O	C=CC[C](C)NC(C)=O + [H]	94.1
dimethylphosphoryl	C=CCC(C)P(C)(C)=O	C=CC[C](C)P(C)(C)=O + [H]	94.8
methoxy	C=CCC(C)OC	C=CC[C](C)OC + [H]	95.1
nitroamino	C=CCC(C)N[N+](=O)[O-]	C=CC[C](C)N[N+](=O)[O-] + [H]	95.5
cyclopropyl	C=CCC(C)C1CC1	C=CC[C](C)C1CC1 + [H]	96.0
chloro	C=CCC(C)Cl	C=CC[C](C)Cl + [H]	96.3
methylsulfonyl	C=CCC(C)S(C)(=O)=O	C=CC[C](C)S(C)(=O)=O + [H]	96.9
tert-butyl	C=CCC(C)C(C)(C)C	C=CC[C](C)C(C)(C)C + [H]	96.9
isopropyl	C=CCC(C)C(C)C	C=CC[C](C)C(C)C + [H]	97.0
benzyl	C=CCC(C)Cc1ccccc1	C=CC[C](C)Cc1ccccc1 + [H]	97.0
bromo	C=CCC(C)Br	C=CC[C](C)Br + [H]	97.2
methyl	C=CCC(C)C	C=CC[C](C)C + [H]	97.3
ethyl	C=CCC(C)CC	C=CC[C](C)CC + [H]	97.3
hydroxymethyl	C=CCC(C)CO	C=CC[C](C)CO + [H]	97.4
aminomethyl	C=CCC(C)CN	C=CC[C](C)CN + [H]	97.5
nitrosooxy	C=CCC(C)ON=O	C=CC[C](C)ON=O + [H]	97.7
fluoro	C=CCC(C)F	C=CC[C](C)F + [H]	98.3
H	C=CCCC	C=CC[CH]C + [H]	99.0
trifluoromethyl	C=CCC(C)C(F)(F)F	C=CC[C](C)C(F)(F)F + [H]	99.6
acetoxy	C=CCC(C)OC(C)=O	C=CC[C](C)OC(C)=O + [H]	99.7